## Computed enthalpies of isomers (gas phase, 298.15 K)

### C13H10N4O4S2 (±4 kJ/mol)

isomer	ΔH relative to the lowest isomer listed (kJ/mol)
O=CCCOc1ncnc(S(=O)(=O)c2cccc3ncsc23)n1	49.0
NC(=O)c1nnc(Sc2ccc(S(N)(=O)=O)c3ccccc23)o1	0.0

### C7H12N4 (±2 kJ/mol)

isomer	ΔH relative to the lowest isomer listed (kJ/mol)
CCc1c(NN)ccnc1N	38.5
CN(C)C[C@](N)(C#N)CC#N	87.6
CC[C@H]1CNCc2nn[nH]c21	89.7
CC(C)(C)c1ncnnc1N	57.7
CN(C)c1cnc(CN)nc1	52.9
CN(C)c1nccc(CN)n1	0.0

### C6H10O5S (±2 kJ/mol)

isomer	ΔH relative to the lowest isomer listed (kJ/mol)
COC(=O)CC(=O)CS(C)(=O)=O	0.0
C[S@](=O)COC(=O)OC[C@H]1CO1	175.3
C=C[C@H](O)C(=O)OCS(C)(=O)=O	79.0
COC(=O)[C@H](O)/C=C/S(C)(=O)=O	65.5
CC(=O)CC(=O)OCS(C)(=O)=O	2.6
COCOC(=O)/C=C/S(C)(=O)=O	106.4
CS(=O)(=O)O[C@H]1C[C@@H](C=O)CO1	37.0
CS(=O)(=O)[C@H](O)C(=O)C[C@@H]1CO1	149.7

### C10H16O2 (±0.9 kJ/mol)

isomer	ΔH relative to the lowest isomer listed (kJ/mol)
C=C[C@@H]1CC[C@@H](OC(C)=O)CC1	0.0
C=C[C@@H]1CC[C@H](OC(C)=O)CC1	3.3